Calculated reaction thermochemistry (isolated molecules, 298.15 K, ±1.7 to 5 kJ/mol)

reaction: type | heat of reaction (kJ/mol) | Gibbs energy of reaction (kJ/mol)
C=CC(Cl)NC + Cl = C=CCNC + ClCl: reverse of the chlorination of a saturated carbon | 150 | 146
CCCNC = C=CCNC + [H][H]: reverse of the hydrogenation of the C=C bond | 127 | 91
Cc1ccccc1 + NS(=O)(=O)C(O)c1cncc(OC(F)(F)F)n1 = NS(=O)(=O)C(O)(c1ccccc1)c1cncc(OC(F)(F)F)n1 + C: reverse of the exchange of groups with methane | -17 | 0